**Computed electron affinities of radicals (isolated molecules, 298.15 K, ±0.02 eV)**

| radical | anion | electron affinity (eV) |
| --- | --- | --- |
| [NH]C(=O)c1cnc([N+](=O)[O-])nc1 | [NH-]C(=O)c1cnc([N+](=O)[O-])nc1 | 3.984 |
| c1nc2c(c3c1CSC[N]3)CC2 | c1nc2c(c3c1CSC[N-]3)CC2 | 2.474 |
| CC[C](N)C(=O)OCS(C)(=O)=O | CC[C-](N)C(=O)OCS(C)(=O)=O | 1.706 |
| CCC([NH])C(=O)OCS(C)(=O)=O | CCC([NH-])C(=O)OCS(C)(=O)=O | 2.017 |
| CCC(N)C(=O)O[CH]S(C)(=O)=O | CCC(N)C(=O)O[CH-]S(C)(=O)=O | 2.287 |
| [CH2]S(=O)(=O)COC(=O)C(N)CC | [CH2-]S(=O)(=O)COC(=O)C(N)CC | 2.685 |
| CC(=O)C(C)[CH]C(=O)O | CC(=O)C(C)[CH-]C(=O)O | 2.195 |
| CC(=O)C(C)CC([O])=O | CC(=O)C(C)CC(=O)[O-] | 3.641 |
| [C]#CCNc1cccc([N+](=O)[O-])c1 | [C-]#CCNc1cccc([N+](=O)[O-])c1 | 3.543 |
| C#CC[N]c1cccc([N+](=O)[O-])c1 | C#CC[N-]c1cccc([N+](=O)[O-])c1 | 2.469 |